Calculated reaction thermochemistry (isolated molecules, 298.15 K, machine-learned potential, ±0.7 kcal/mol)

reaction	type	ΔH (kcal/mol)
CC(C)(C)c1ccnc([N+](=O)[O-])c1[N+](=O)[O-] + O (water) -> CC(C)(C)c1ccncc1[N+](=O)[O-] + O[N+](=O)[O-] (nitric acid)	reverse of the nitration of the aromatic ring with nitric acid	22.0
CC (ethane) + CC(C)c1ccncc1[N+](=O)[O-] -> CC(C)(C)c1ccncc1[N+](=O)[O-] + C (methane)	reverse of the exchange of groups with methane	-0.4
CC(C)(CCl)c1ccncc1[N+](=O)[O-] + Cl (hydrogen chloride) -> CC(C)(C)c1ccncc1[N+](=O)[O-] + ClCl (chlorine)	reverse of the chlorination of a saturated carbon	28.4
CC(C)(C)c1ccnc(Cl)c1[N+](=O)[O-] + Cl (hydrogen chloride) -> CC(C)(C)c1ccncc1[N+](=O)[O-] + ClCl (chlorine)	reverse of the chlorination of the aromatic ring	27.6
CC#CC(Cl)CC(Br)CN + Cl (hydrogen chloride) -> CC#CCCC(Br)CN + ClCl (chlorine)	reverse of the chlorination of a saturated carbon	27.7
CC#CC + CCC(Br)CN -> CC#CCCC(Br)CN + C (methane)	reverse of the exchange of groups with methane	-2.7
CC=CCCC(Br)CN -> CC#CCCC(Br)CN + [H][H] (hydrogen)	reverse of the hydrogenation of the C#C bond to C=C	37.9
CC#CCCC(Cl)CN + Br (hydrogen bromide) -> CC#CCCC(Br)CN + Cl (hydrogen chloride)	reverse of the exchange of bromine for chlorine	-1.7
CCCC(C)C + CCCOC(C)=O -> CC(=O)OCCCCCC(C)C + C (methane)	reverse of the exchange of groups with methane	-2.8
CC(=O)OCCCCC(Cl)C(C)C + Cl (hydrogen chloride) -> CC(=O)OCCCCCC(C)C + ClCl (chlorine)	reverse of the chlorination of a saturated carbon	31.7
CC(=O)O (acetic acid) + CC(C)CCCCCO -> CC(=O)OCCCCCC(C)C + O (water)	reverse of the hydrolysis of the C(=O)-O bond	-4.8
CC(=O)OC(Cl)CCCCC(C)C + Cl (hydrogen chloride) -> CC(=O)OCCCCCC(C)C + ClCl (chlorine)	reverse of the chlorination of a saturated carbon	30.5